# Computed bonds broken and formed (isolated molecules, 298.15 K, bond dissociation enthalpies in kcal/mol, machine-learned potential, ±0.6 kcal/mol)

CN(C)C(N)C(=O)NCc1ccccc1 + ClCl -> CN(C)C(N)C(=O)NCc1ccc(Cl)cc1 + Cl; broken C-H in CN(C)C(N)C(=O)NCc1ccccc1 112.8, Cl-Cl in ClCl 57.8; formed C-Cl in CN(C)C(N)C(=O)NCc1ccc(Cl)cc1 97.0, H-Cl in Cl 103.0; ΔH 170.6 - 200.0 = -29.4 kcal/mol